Electron affinities of radicals, calculated (isolated molecules, 298.15 K, machine-learned potential, ±0.019 eV):

radical: anion, electron affinity (eV)
- [CH2]S(C)=O: [CH2-]S(C)=O, 1.706
- [CH2]S(=O)C[Si](C)(C)C: [CH2-]S(=O)C[Si](C)(C)C, 1.790
- CS(=O)[CH][Si](C)(C)C: CS(=O)[CH-][Si](C)(C)C, 1.998
- CS(=O)[CH][SiH3]: CS(=O)[CH-][SiH3], 2.192
- [CH2]S(=O)CS(C)=O: [CH2-]S(=O)CS(C)=O, 2.324
- CS(=O)[CH]S(C)=O: CS(=O)[CH-]S(C)=O, 2.656
- [C]#CCCSCC#CC: [C-]#CCCSCC#CC, 3.114
- [C]#CCCSCBr: [C-]#CCCSCBr, 3.354